Computed bond lengths and angles (gas phase, atoms numbered as in the SMILES, hydrogens last):

Cc1nncc(/N=N/c2ccno2)n1:

bond: length (Å)
C1-C2: 1.491
C2:N3: 1.333
N3:N4: 1.336
N4:C5: 1.322
C5:C6: 1.401
C6-N7: 1.426
N7=N8: 1.256
N8-C9: 1.390
C9:C10: 1.362
C10:C11: 1.412
C11:N12: 1.314
N12:O13: 1.381
C6:N14: 1.313
N14:C2: 1.346
O13:C9: 1.341

angle: value (degrees)
C1-C2-N3: 117.3
C1-C2-N14: 117.3
N3-C2-N14: 125.4
C2-N3-N4: 118.8
N3-N4-C5: 118.9
N4-C5-C6: 120.5
C5-C6-N7: 124.2
C5-C6-N14: 121.4
N7-C6-N14: 114.4
C6-N7-N8: 112.2
N7-N8-C9: 112.2
N8-C9-C10: 135.2
N8-C9-O13: 113.9
C10-C9-O13: 110.9

Cc1nncc(O[C@H]2CCCN2C(F)(F)F)n1:

bond: length (Å)
C1-C2: 1.492
C2:N3: 1.322
N3:N4: 1.349
N4:C5: 1.310
C5:C6: 1.412
C6-O7: 1.332
O7-C8: 1.460
C8-C9: 1.515
C9-C10: 1.531
C10-C11: 1.535
C11-N12: 1.473
N12-C13: 1.392
C13-F14: 1.332
C13-F15: 1.336
C13-F16: 1.348
C6:N17: 1.308
N17:C2: 1.355
N12-C8: 1.423

angle: value (degrees)
C1-C2-N3: 117.4
C1-C2-N17: 116.6
N3-C2-N17: 126.0
C2-N3-N4: 118.2
N3-N4-C5: 119.0
N4-C5-C6: 120.8
C5-C6-O7: 117.2
C5-C6-N17: 121.1
O7-C6-N17: 121.7
C6-O7-C8: 117.0
O7-C8-C9: 110.1
O7-C8-N12: 108.6
C9-C8-N12: 102.4
C8-C9-C10: 102.5

Cc1nncc(P(C)C)c1NC(=O)n1cccn1:

bond: length (Å)
C1-C2: 1.494
C2:N3: 1.336
N3:N4: 1.328
N4:C5: 1.329
C5:C6: 1.398
C6-P7: 1.830
P7-C8: 1.831
P7-C9: 1.839
C6:C10: 1.388
C10-N11: 1.411
N11-C12: 1.355
C12=O13: 1.207
C12-N14: 1.417
N14:C15: 1.361
C15:C16: 1.369
C16:C17: 1.415
C17:N18: 1.321
C10:C2: 1.403
N18:N14: 1.355

angle: value (degrees)
C1-C2-N3: 115.7
C1-C2-C10: 123.0
N3-C2-C10: 121.3
C2-N3-N4: 120.7
N3-N4-C5: 119.5
N4-C5-C6: 124.3
C5-C6-P7: 125.0
C5-C6-C10: 115.2
P7-C6-C10: 119.8
C6-P7-C8: 101.4
C6-P7-C9: 99.1
C8-P7-C9: 99.5
C6-C10-N11: 119.5
C6-C10-C2: 119.0